# Effects of one substituent (calculated, gas phase, 298.15 K, ±2 kJ/mol)

## Bond dissociation enthalpy

substituent: molecule; product; bond dissociation enthalpy (kJ/mol)
cyclopropyl: CC(=O)CNS(=O)(=O)c1cccc(C2CC2)c1; CC(=O)CN[S](=O)=O + [c]1cccc(C2CC2)c1; 359
vinyl: C=Cc1cccc(S(=O)(=O)NCC(C)=O)c1; C=Cc1c[c]ccc1 + CC(=O)CN[S](=O)=O; 361
amino: CC(=O)CNS(=O)(=O)c1cccc(N)c1; CC(=O)CN[S](=O)=O + Nc1c[c]ccc1; 362
methylsulfonyl: CC(=O)CNS(=O)(=O)c1cccc(S(C)(=O)=O)c1; CC(=O)CN[S](=O)=O + CS(=O)(=O)c1c[c]ccc1; 365
acetamido: CC(=O)CNS(=O)(=O)c1cccc(NC(C)=O)c1; CC(=O)CN[S](=O)=O + CC(=O)Nc1c[c]ccc1; 368

4-methylphenyl: Cc1ccc(C(O)(C#N)CS)cc1; Cc1ccc([C](O)C#N)cc1 + [CH2]S; 269
methylthio: CSC(O)(C#N)CS; CS[C](O)C#N + [CH2]S; 299
2-hydroxyethyl: N#CC(O)(CS)CCO; N#C[C](O)CCO + [CH2]S; 301
cyclobutyl: N#CC(O)(CS)C1CCC1; N#C[C](O)C1CCC1 + [CH2]S; 306
trifluoromethyl: N#CC(O)(CS)C(F)(F)F; N#C[C](O)C(F)(F)F + [CH2]S; 309

## Oxime formation with NO

substituent: molecule; product; reaction enthalpy (kJ/mol)
trifluoromethyl: O=C1CCC1C(F)(F)F; ON=C1CCC1C(F)(F)F + O; -38
propargyl: C#CCC1CCC1=O; C#CCC1CCC1=NO + O; -35
vinyl: C=CC1CCC1=O; C=CC1CCC1=NO + O; -34
4-pyridyl: O=C1CCC1c1ccncc1; ON=C1CCC1c1ccncc1 + O; -33
4-methoxyphenyl: COc1ccc(C2CCC2=O)cc1; COc1ccc(C2CCC2=NO)cc1 + O; -32